One bond to hydrogen stretched or pressed, calculated positions (Å) and forces (eV/Å, ±0.009). Atoms in the order of the SMILES, hydrogens last

| molecule | bond | relaxed length (Å) | length (Å) | force on H, away from its neighbour (eV/Å) | energy above the relaxed shape (eV) |
| --- | --- | --- | --- | --- | --- |
| O=C(/C=C\C1CC1)OCBr | C4–H12 | 1.087 | 1.001 | 3.788 | 0.151 |
| C[S@@](=O)[C@H]1COC1=O | C4–H12 | 1.087 | 1.303 | -3.997 | 0.531 |

**O=C(/C=C\C1CC1)OCBr**

19
positions, forces
O -0.085 1.408 0.969 -0.003 0.002 0.002
C -0.781 1.274 -0.003 -0.002 0.024 -0.005
C -0.807 0.160 -0.956 -0.008 0.087 0.062
C -0.012 -0.918 -0.881 0.458 2.476 2.589
C 1.018 -1.219 0.112 0.002 0.071 0.054
C 2.223 -2.010 -0.359 0.006 0.022 -0.035
C 1.204 -2.671 0.504 -0.018 -0.025 0.042
O -1.701 2.219 -0.380 -0.004 -0.010 0.000
C -1.819 3.314 0.477 0.024 0.000 0.006
Br -3.053 2.944 1.936 0.001 0.000 0.000
H -1.529 0.245 -1.754 0.004 -0.011 -0.004
H -0.130 -1.613 -1.591 -0.457 -2.627 -2.690
H 1.182 -0.482 0.879 0.018 -0.011 0.007
H 3.174 -1.745 0.075 0.002 -0.007 0.001
H 2.255 -2.283 -1.403 0.006 0.003 0.018
H 1.450 -2.861 1.537 -0.009 0.002 -0.034
H 0.546 -3.396 0.048 0.003 0.003 -0.003
H -2.252 4.125 -0.091 -0.008 0.006 -0.002
H -0.873 3.567 0.941 -0.016 -0.006 -0.006

**C[S@@](=O)[C@H]1COC1=O**

14
positions, forces
C -0.252 -2.032 -0.550 -0.013 -0.014 -0.017
S -0.497 -0.398 -1.251 0.148 -0.072 -0.072
O -1.867 0.037 -0.905 0.013 0.024 0.055
C 0.603 0.472 -0.101 3.401 -0.932 -0.630
C 0.295 1.966 0.012 0.161 0.049 0.016
O -0.074 1.785 1.418 -0.012 -0.025 -0.074
C 0.169 0.448 1.364 0.148 -0.067 0.058
O 0.050 -0.362 2.223 -0.015 -0.007 0.004
H -0.519 -2.015 0.504 0.000 0.000 0.000
H -0.906 -2.697 -1.107 0.003 0.010 0.005
H 0.787 -2.327 -0.689 0.001 0.005 0.005
H 1.841 0.128 -0.320 -3.798 1.044 0.681
H 1.142 2.639 -0.077 -0.017 -0.007 -0.002
H -0.566 2.302 -0.556 -0.019 -0.010 -0.028